Electron affinities of radicals (computed, gas phase, 298.15 K, from a machine-learned potential, ±0.6 kcal/mol):

radical: anion; electron affinity (kcal/mol)
CN(C)C[N]c1cccc(C(N)=O)c1: CN(C)C[N-]c1cccc(C(N)=O)c1; 48.4
CN(C)C[N]c1cccc(C(F)(F)F)c1: CN(C)C[N-]c1cccc(C(F)(F)F)c1; 51.1
CN(C)C[N]c1cccc(C#N)c1: CN(C)C[N-]c1cccc(C#N)c1; 54.8
CN(C)CNc1cccc(C([NH])=O)c1: CN(C)CNc1cccc(C([NH-])=O)c1; 68.2